Conformers (calculated, gas phase, atoms numbered as in the SMILES, hydrogens last, from a machine-learned potential, ±0.004 eV):

c1ccc2cc(OC[C@]34CCS[C@H]3NCNC4)ccc2c1:

{"conformer": "1", "shape": "C5-C6-O7-C8 2°; C6-O7-C8-C9 178°; O7-C8-C9-C10 175°; C8 on C9 equatorial; C10 on C9 axial; S12 on C13 equatorial", "relative_energy_ev": 0.000}
{"conformer": "2", "shape": "C5-C6-O7-C8 179°; C6-O7-C8-C9 179°; O7-C8-C9-C10 -63°; C8 on C9 equatorial; C10 on C9 axial; S12 on C13 equatorial", "relative_energy_ev": 0.039}
{"conformer": "3", "shape": "C5-C6-O7-C8 -176°; C6-O7-C8-C9 175°; O7-C8-C9-C10 -62°; C8 on C9 equatorial; C10 on C9 axial; S12 on C13 equatorial", "relative_energy_ev": 0.040}
{"conformer": "4", "shape": "C5-C6-O7-C8 15°; C6-O7-C8-C9 -110°; O7-C8-C9-C10 -57°; C8 on C9 axial; C10 on C9 equatorial; S12 on C13 axial", "relative_energy_ev": 0.044}
{"conformer": "5", "shape": "C5-C6-O7-C8 8°; C6-O7-C8-C9 -106°; O7-C8-C9-C10 -175°; C8 on C9 equatorial; C10 on C9 axial; S12 on C13 equatorial", "relative_energy_ev": 0.056}

c1ccc2cc(OCN3CCCOC3)ccc2c1:

{"conformer": "1", "shape": "C5-C6-O7-C8 -1°; C6-O7-C8-N9 -179°; O7-C8-N9-C10 65°; C8 on N9 equatorial", "relative_energy_ev": 0.000}
{"conformer": "2", "shape": "C5-C6-O7-C8 3°; C6-O7-C8-N9 -74°; O7-C8-N9-C10 -69°; C8 on N9 axial", "relative_energy_ev": 0.024}
{"conformer": "3", "shape": "C5-C6-O7-C8 7°; C6-O7-C8-N9 174°; O7-C8-N9-C10 -75°; C8 on N9 axial", "relative_energy_ev": 0.065}
{"conformer": "4", "shape": "C5-C6-O7-C8 -7°; C6-O7-C8-N9 -177°; O7-C8-N9-C10 -161°; C8 on N9 axial", "relative_energy_ev": 0.085}
{"conformer": "5", "shape": "C5-C6-O7-C8 -174°; C6-O7-C8-N9 177°; O7-C8-N9-C10 64°; C8 on N9 axial", "relative_energy_ev": 0.093}

c1ccc2cc(OCOc3nnon3)ccc2c1:

{"conformer": "1", "shape": "C5-C6-O7-C8 13°; C6-O7-C8-O9 -75°; O7-C8-O9-C10 -71°; C8-O9-C10-N11 176°", "relative_energy_ev": 0.000}
{"conformer": "2", "shape": "C5-C6-O7-C8 13°; C6-O7-C8-O9 -75°; O7-C8-O9-C10 -64°; C8-O9-C10-N11 -22°", "relative_energy_ev": 0.030}
{"conformer": "3", "shape": "C5-C6-O7-C8 15°; C6-O7-C8-O9 -80°; O7-C8-O9-C10 -176°; C8-O9-C10-N11 179°", "relative_energy_ev": 0.044}
{"conformer": "4", "shape": "C5-C6-O7-C8 -162°; C6-O7-C8-O9 -78°; O7-C8-O9-C10 -72°; C8-O9-C10-N11 177°", "relative_energy_ev": 0.048}
{"conformer": "5", "shape": "C5-C6-O7-C8 -158°; C6-O7-C8-O9 -80°; O7-C8-O9-C10 -72°; C8-O9-C10-N11 178°", "relative_energy_ev": 0.049}

c1ccc2cc(S[C@H]3CCC[C@H]4CCCC[C@H]4N3)ccc2c1:

{"conformer": "1", "shape": "C5-C6-S7-C8 122°; C6-S7-C8-C9 169°; C11 on C12 axial; N18 on C17 equatorial", "relative_energy_ev": 0.000}
{"conformer": "2", "shape": "C5-C6-S7-C8 -111°; C6-S7-C8-C9 69°; C11 on C12 axial; N18 on C17 equatorial", "relative_energy_ev": 0.006}
{"conformer": "3", "shape": "C5-C6-S7-C8 -36°; C6-S7-C8-C9 -54°", "relative_energy_ev": 0.039}
{"conformer": "4", "shape": "C5-C6-S7-C8 16°; C6-S7-C8-C9 161°; C11 on C12 axial; N18 on C17 equatorial", "relative_energy_ev": 0.041}
{"conformer": "5", "shape": "C5-C6-S7-C8 -101°; C6-S7-C8-C9 169°; C11 on C12 axial; N18 on C17 equatorial", "relative_energy_ev": 0.061}

c1ccc2cc(SC[C@H]3C[C@H]4CCCC[C@@H]4CO3)ccc2c1:

{"conformer": "1", "shape": "C5-C6-S7-C8 -118°; C6-S7-C8-C9 62°; S7-C8-C9-C10 64°", "relative_energy_ev": 0.000}
{"conformer": "2", "shape": "C5-C6-S7-C8 -128°; C6-S7-C8-C9 66°; S7-C8-C9-C10 68°", "relative_energy_ev": 0.000}
{"conformer": "3", "shape": "C5-C6-S7-C8 -121°; C6-S7-C8-C9 70°; S7-C8-C9-C10 69°", "relative_energy_ev": 0.004}
{"conformer": "4", "shape": "C5-C6-S7-C8 -166°; C6-S7-C8-C9 70°; S7-C8-C9-C10 73°", "relative_energy_ev": 0.017}
{"conformer": "5", "shape": "C5-C6-S7-C8 -49°; C6-S7-C8-C9 -68°; S7-C8-C9-C10 168°", "relative_energy_ev": 0.066}

c1ccc2cc(SC[C@H]3C[C@@H]4CCCC[C@H]4CO3)ccc2c1:

{"conformer": "1", "shape": "C5-C6-S7-C8 -125°; C6-S7-C8-C9 57°; S7-C8-C9-C10 57°", "relative_energy_ev": 0.000}
{"conformer": "2", "shape": "C5-C6-S7-C8 -128°; C6-S7-C8-C9 59°; S7-C8-C9-C10 57°", "relative_energy_ev": 0.000}
{"conformer": "3", "shape": "C5-C6-S7-C8 -129°; C6-S7-C8-C9 57°; S7-C8-C9-C10 56°", "relative_energy_ev": 0.000}
{"conformer": "4", "shape": "C5-C6-S7-C8 50°; C6-S7-C8-C9 56°; S7-C8-C9-C10 56°", "relative_energy_ev": 0.027}